Proton affinities (computed, isolated molecules, 298.15 K, from a machine-learned potential, ±0.5 kcal/mol):

N#CN1CCN(C2CC2)CC1

ion formed,atom,proton affinity (kcal/mol)
N#CN1CC[NH+](C2CC2)CC1,N,218.1
[NH+]#CN1CCN(C2CC2)CC1,N,208.9
N#C[NH+]1CCN(C2CC2)CC1,N,195.2

N#CN1CCN(C=O)CC1

ion formed,atom,proton affinity (kcal/mol)
N#CN1CCN(C=[OH+])CC1,O,205.4
[NH+]#CN1CCN(C=O)CC1,N,201.8
N#C[NH+]1CCN(C=O)CC1,N,186.2

N#CN1CCN(CN)CC1

ion formed,atom,proton affinity (kcal/mol)
N#CN1CC[NH+](CN)CC1,N,221.7
N#CN1CCN(C[NH3+])CC1,N,214.4
[NH+]#CN1CCN(CN)CC1,N,210.2